Proton affinities, computed (gas phase, 298.15 K, machine-learned potential, ±0.5 kcal/mol)

CNC1CC1S(N)(=O)=O

ion formed: atom; proton affinity (kcal/mol)
C[NH2+]C1CC1S(N)(=O)=O: N; 216.7

NC(C(=O)O)C(=O)NCC1CC1

[NH3+]C(C(=O)O)C(=O)NCC1CC1: N; 218.6
NC(C(=O)O)C(=[OH+])NCC1CC1: O; 217.3

CN(C)CS(=O)(=O)NCO

C[NH+](C)CS(=O)(=O)NCO: N; 222.2

N#CCCC(=O)O

[NH+]#CCCC(=O)O: N; 192.0
N#CCCC(O)=[OH+]: O; 186.9
N#CCCC(=O)[OH2+]: O; 170.1